Calculated bond dissociation enthalpies (gas phase, 298.15 K, from a machine-learned potential, ±0.5 kcal/mol):

**C#CCNS(C)(=O)=O**

| bond | radicals formed | bond dissociation enthalpy (kcal/mol) |
| --- | --- | --- |
| C-S | C#CCN[S](=O)=O + methyl radical ([CH3]) | 74.8 |
| C-N | C#C[CH2] + CS([NH])(=O)=O | 74.9 |
| N-S | C#CC[NH] + C[S](=O)=O | 74.9 |
| C-H | C#C[CH]NS(C)(=O)=O + hydrogen atom ([H]) | 84.3 |
| N-H | C#CC[N]S(C)(=O)=O + hydrogen atom ([H]) | 101.3 |
| C-H | C#CCNS([CH2])(=O)=O + hydrogen atom ([H]) | 103.8 |
| C-C | [C]#C + [CH2]NS(C)(=O)=O | 118.2 |
| C-H | [C]#CCNS(C)(=O)=O + hydrogen atom ([H]) | 133.6 |

**C#CCS(=O)(=O)NC**

| bond | radicals formed | bond dissociation enthalpy (kcal/mol) |
| --- | --- | --- |
| C-S | C#C[CH2] + CN[S](=O)=O | 60.9 |
| N-S | C#CC[S](=O)=O + C[NH] | 75.9 |
| C-N | C#CCS([NH])(=O)=O + methyl radical ([CH3]) | 89.3 |
| C-H | C#C[CH]S(=O)(=O)NC + hydrogen atom ([H]) | 91.1 |
| C-H | C#CCS(=O)(=O)N[CH2] + hydrogen atom ([H]) | 97.4 |
| N-H | C#CCS(=O)(=O)[N]C + hydrogen atom ([H]) | 101.3 |
| C-C | [C]#C + [CH2]S(=O)(=O)NC | 125.5 |
| C-H | [C]#CCS(=O)(=O)NC + hydrogen atom ([H]) | 133.9 |

**C#CCS(=O)(=O)NCBr**

| bond | radicals formed | bond dissociation enthalpy (kcal/mol) |
| --- | --- | --- |
| C-S | C#C[CH2] + O=[S](=O)NCBr | 62.2 |
| C-Br | C#CCS(=O)(=O)N[CH2] + bromine atom ([Br]) | 68.5 |
| N-S | C#CC[S](=O)=O + [NH]CBr | 76.3 |
| C-N | C#CCS([NH])(=O)=O + [CH2]Br | 90.9 |
| C-H | C#C[CH]S(=O)(=O)NCBr + hydrogen atom ([H]) | 91.5 |
| C-H | C#CCS(=O)(=O)N[CH]Br + hydrogen atom ([H]) | 97.3 |
| N-H | C#CCS(=O)(=O)[N]CBr + hydrogen atom ([H]) | 106.8 |
| C-C | [C]#C + [CH2]S(=O)(=O)NCBr | 124.9 |
| C-H | [C]#CCS(=O)(=O)NCBr + hydrogen atom ([H]) | 134.2 |

**C#CCS(=O)(=O)NCC**

| bond | radicals formed | bond dissociation enthalpy (kcal/mol) |
| --- | --- | --- |
| C-S | C#C[CH2] + CCN[S](=O)=O | 60.7 |
| N-S | C#CC[S](=O)=O + CC[NH] | 76.1 |
| C-C | C#CCS(=O)(=O)N[CH2] + methyl radical ([CH3]) | 87.3 |
| C-N | C#CCS([NH])(=O)=O + ethyl radical ([CH2]C) | 90.3 |
| C-H | C#C[CH]S(=O)(=O)NCC + hydrogen atom ([H]) | 91.1 |
| C-H | C#CCS(=O)(=O)N[CH]C + hydrogen atom ([H]) | 94.2 |
| N-H | C#CCS(=O)(=O)[N]CC + hydrogen atom ([H]) | 101.3 |
| C-H | C#CCS(=O)(=O)NC[CH2] + hydrogen atom ([H]) | 102.3 |
| C-C | [C]#C + [CH2]S(=O)(=O)NCC | 125.2 |
| C-H | [C]#CCS(=O)(=O)NCC + hydrogen atom ([H]) | 133.9 |

**C#CCS(=O)(=O)NCC(C)(C)C**

| bond | radicals formed | bond dissociation enthalpy (kcal/mol) |
| --- | --- | --- |
| C-S | C#C[CH2] + CC(C)(C)CN[S](=O)=O | 61.1 |
| N-S | C#CC[S](=O)=O + CC(C)(C)C[NH] | 76.2 |
| C-C | C#CCS(=O)(=O)N[CH2] + tert-butyl radical (C[C](C)C) | 85.2 |
| C-C | C#CCS(=O)(=O)NC[C](C)C + methyl radical ([CH3]) | 88.2 |
| C-H | C#C[CH]S(=O)(=O)NCC(C)(C)C + hydrogen atom ([H]) | 91.1 |
| C-N | C#CCS([NH])(=O)=O + [CH2]C(C)(C)C | 92.0 |
| C-H | C#CCS(=O)(=O)N[CH]C(C)(C)C + hydrogen atom ([H]) | 95.4 |
| N-H | C#CCS(=O)(=O)[N]CC(C)(C)C + hydrogen atom ([H]) | 100.8 |
| C-H | C#CCS(=O)(=O)NCC([CH2])(C)C + hydrogen atom ([H]) | 102.0 |
| C-C | [C]#C + [CH2]S(=O)(=O)NCC(C)(C)C | 125.0 |
| C-H | [C]#CCS(=O)(=O)NCC(C)(C)C + hydrogen atom ([H]) | 133.8 |

**C#CCS(=O)(=O)NCC(C)=O**

| bond | radicals formed | bond dissociation enthalpy (kcal/mol) |
| --- | --- | --- |
| C-S | C#C[CH2] + CC(=O)CN[S](=O)=O | 61.4 |
| N-S | C#CC[S](=O)=O + CC(=O)C[NH] | 76.4 |
| C-C | C#CCS(=O)(=O)N[CH2] + acetyl radical (C[C]=O) | 81.3 |
| C-H | C#CCS(=O)(=O)N[CH]C(C)=O + hydrogen atom ([H]) | 83.4 |
| C-N | C#CCS([NH])(=O)=O + [CH2]C(C)=O | 85.4 |
| C-C | C#CCS(=O)(=O)NC[C]=O + methyl radical ([CH3]) | 87.6 |
| C-H | C#C[CH]S(=O)(=O)NCC(C)=O + hydrogen atom ([H]) | 90.7 |
| C-H | C#CCS(=O)(=O)NCC([CH2])=O + hydrogen atom ([H]) | 96.8 |
| N-H | C#CCS(=O)(=O)[N]CC(C)=O + hydrogen atom ([H]) | 106.2 |
| C-C | [C]#C + [CH2]S(=O)(=O)NCC(C)=O | 125.2 |
| C-H | [C]#CCS(=O)(=O)NCC(C)=O + hydrogen atom ([H]) | 133.8 |

**C#CCS(=O)(=O)NCC(F)(F)F**

| bond | radicals formed | bond dissociation enthalpy (kcal/mol) |
| --- | --- | --- |
| C-S | C#C[CH2] + O=[S](=O)NCC(F)(F)F | 61.6 |
| N-S | C#CC[S](=O)=O + [NH]CC(F)(F)F | 75.7 |
| C-N | C#CCS([NH])(=O)=O + [CH2]C(F)(F)F | 90.5 |
| C-H | C#C[CH]S(=O)(=O)NCC(F)(F)F + hydrogen atom ([H]) | 91.6 |
| C-C | C#CCS(=O)(=O)N[CH2] + F[C](F)F | 95.4 |
| C-H | C#CCS(=O)(=O)N[CH]C(F)(F)F + hydrogen atom ([H]) | 96.7 |
| N-H | C#CCS(=O)(=O)[N]CC(F)(F)F + hydrogen atom ([H]) | 103.5 |
| C-C | [C]#C + [CH2]S(=O)(=O)NCC(F)(F)F | 124.8 |
| C-F | C#CCS(=O)(=O)NC[C](F)F + fluorine atom ([F]) | 128.0 |
| C-H | [C]#CCS(=O)(=O)NCC(F)(F)F + hydrogen atom ([H]) | 134.1 |

**C#CCS(=O)(=O)NCC1CC1**

| bond | radicals formed | bond dissociation enthalpy (kcal/mol) |
| --- | --- | --- |
| C-S | C#C[CH2] + O=[S](=O)NCC1CC1 | 61.1 |
| N-S | C#CC[S](=O)=O + [NH]CC1CC1 | 76.6 |
| C-N | C#CCS([NH])(=O)=O + [CH2]C1CC1 | 88.6 |
| C-H | C#C[CH]S(=O)(=O)NCC1CC1 + hydrogen atom ([H]) | 91.0 |
| C-H | C#CCS(=O)(=O)N[CH]C1CC1 + hydrogen atom ([H]) | 93.9 |
| C-C | C#CCS(=O)(=O)N[CH2] + [CH]1CC1 | 96.7 |
| N-H | C#CCS(=O)(=O)[N]CC1CC1 + hydrogen atom ([H]) | 102.2 |
| C-H | C#CCS(=O)(=O)NC[C]1CC1 + hydrogen atom ([H]) | 107.9 |
| C-H | C#CCS(=O)(=O)NCC1[CH]C1 + hydrogen atom ([H]) | 109.1 |
| C-C | [C]#C + [CH2]S(=O)(=O)NCC1CC1 | 125.3 |
| C-H | [C]#CCS(=O)(=O)NCC1CC1 + hydrogen atom ([H]) | 133.8 |